# Computed conformers of CN(C)[C@@H]1N[C@@H]1C=O (isolated molecules, atoms numbered as in the SMILES, hydrogens last, ±0.4 kJ/mol)

| conformer | shape | relative energy (kJ/mol) |
| --- | --- | --- |
| 1 | C1-N2-C4-N5 -77°; N5-C6-C7-O8 164° | 0.00 |
| 2 | C1-N2-C4-N5 -81°; N5-C6-C7-O8 151° | 1.71 |
| 3 | C1-N2-C4-N5 160°; N5-C6-C7-O8 170° | 12.07 |